Tautomeric equilibria (calculated, gas phase, 298.15 K, from a machine-learned potential, ±0.4 kcal/mol)

tautomer A	tautomer B	ΔH (A to B) (kcal/mol)	ΔG (A to B) (kcal/mol)	B at equilibrium (%)
CC(=O)c1cn[nH]c1	C=C(O)c1cn[nH]c1	12.7	13.1	<1
CC(=O)c1cn[nH]c1	C=C(O)C1C=NN=C1	39.2	39.3	<1
CC(=O)c1cn[nH]c1	CC(O)=C1C=NN=C1	26.3	26.4	<1